Computed conformers (gas phase, atoms numbered as in the SMILES, hydrogens last, ±0.004 eV)

**O[C@@H](COc1cc(F)ccn1)[C@@H]1C[C@H]2CCSC[C@@H]2C1**

conformer  shape                                                                                                                                                                      ΔE (eV)
1          H21-O1-C2-C3 -26°; O1-C2-C3-O4 85°; C2-C3-O4-C5 -82°; C3-O4-C5-C6 -168°; O1-C2-C12-C13 60°; C13 on C14 equatorial; C20 on C19 equatorial; hydrogen bond O1-H···N11 1.89 Å  0.000
2          H21-O1-C2-C3 52°; O1-C2-C3-O4 -60°; C2-C3-O4-C5 178°; C3-O4-C5-C6 -179°; O1-C2-C12-C13 58°; C13 on C14 equatorial; C20 on C19 equatorial                                   0.012
3          H21-O1-C2-C3 38°; O1-C2-C3-O4 -93°; C2-C3-O4-C5 80°; C3-O4-C5-C6 168°; O1-C2-C12-C13 169°; C13 on C14 equatorial; C20 on C19 equatorial; hydrogen bond O1-H···N11 1.91 Å   0.017
4          H21-O1-C2-C3 51°; O1-C2-C3-O4 -60°; C2-C3-O4-C5 179°; C3-O4-C5-C6 -179°; O1-C2-C12-C13 170°; C13 on C14 equatorial; C20 on C19 equatorial                                  0.039
5          H21-O1-C2-C3 51°; O1-C2-C3-O4 -62°; C2-C3-O4-C5 -86°; C3-O4-C5-C6 178°; O1-C2-C12-C13 -71°; C13 on C14 equatorial; C20 on C19 equatorial                                   0.083

**O[C@@H](COc1cc(F)ccn1)[C@@H]1C[C@H]2CSCC[C@H]2C1**

conformer  shape                                                                                                                                                                  ΔE (eV)
1          H21-O1-C2-C3 36°; O1-C2-C3-O4 -91°; C2-C3-O4-C5 81°; C3-O4-C5-C6 169°; O1-C2-C12-C13 169°; C13 on C14 axial; C20 on C19 equatorial; hydrogen bond O1-H···N11 1.90 Å    0.000
2          H21-O1-C2-C3 -35°; O1-C2-C3-O4 91°; C2-C3-O4-C5 -80°; C3-O4-C5-C6 -170°; O1-C2-C12-C13 175°; C13 on C14 equatorial; C20 on C19 axial; hydrogen bond O1-H···N11 1.90 Å  0.004
3          H21-O1-C2-C3 51°; O1-C2-C3-O4 -61°; C2-C3-O4-C5 177°; C3-O4-C5-C6 -180°; O1-C2-C12-C13 170°; C13 on C14 axial; C20 on C19 equatorial                                   0.023
4          H21-O1-C2-C3 51°; O1-C2-C3-O4 -60°; C2-C3-O4-C5 180°; C3-O4-C5-C6 180°; O1-C2-C12-C13 178°; C13 on C14 equatorial; C20 on C19 axial                                    0.032

**O[C@@H](COc1ncn[nH]1)Cc1cccc(C(F)(F)F)c1**

conformer  shape                                                                                                                      ΔE (eV)
1          H21-O1-C2-C3 -30°; O1-C2-C3-O4 85°; C2-C3-O4-C5 -74°; C3-O4-C5-N6 1°; O1-C2-C10-C11 -61°; hydrogen bond O1-H···N6 1.88 Å   0.000
2          H21-O1-C2-C3 40°; O1-C2-C3-O4 -89°; C2-C3-O4-C5 78°; C3-O4-C5-N6 -16°; O1-C2-C10-C11 -71°; hydrogen bond O1-H···N6 1.87 Å  0.085
3          H21-O1-C2-C3 -44°; O1-C2-C3-O4 90°; C2-C3-O4-C5 -74°; C3-O4-C5-N6 17°; O1-C2-C10-C11 171°; hydrogen bond O1-H···N6 1.88 Å  0.088
4          H21-O1-C2-C3 44°; O1-C2-C3-O4 -92°; C2-C3-O4-C5 75°; C3-O4-C5-N6 -13°; O1-C2-C10-C11 168°; hydrogen bond O1-H···N6 1.89 Å  0.102
5          H21-O1-C2-C3 -46°; O1-C2-C3-O4 92°; C2-C3-O4-C5 -74°; C3-O4-C5-N6 16°; O1-C2-C10-C11 65°; hydrogen bond O1-H···N6 1.89 Å   0.127

**O[C@@H](CSc1nnc(OCCl)o1)C(F)(F)F**

conformer  shape                                                                                                                     ΔE (eV)
1          H17-O1-C2-C3 -28°; O1-C2-C3-S4 -60°; C2-C3-S4-C5 86°; C3-S4-C5-N6 -10°; N7-C8-O9-C10 8°; hydrogen bond O1-H···N6 1.99 Å   0.000
2          H17-O1-C2-C3 -44°; O1-C2-C3-S4 89°; C2-C3-S4-C5 -70°; C3-S4-C5-N6 14°; N7-C8-O9-C10 9°; hydrogen bond O1-H···N6 1.84 Å    0.052
3          H17-O1-C2-C3 -29°; O1-C2-C3-S4 -59°; C2-C3-S4-C5 86°; C3-S4-C5-N6 -11°; N7-C8-O9-C10 -1°; hydrogen bond O1-H···N6 1.98 Å  0.064
4          H17-O1-C2-C3 169°; O1-C2-C3-S4 -66°; C2-C3-S4-C5 -77°; C3-S4-C5-N6 2°; N7-C8-O9-C10 8°                                    0.070
5          H17-O1-C2-C3 35°; O1-C2-C3-S4 48°; C2-C3-S4-C5 -85°; C3-S4-C5-N6 16°; N7-C8-O9-C10 8°; hydrogen bond O1-H···N6 1.95 Å     0.075

**O[C@@H](Cc1cc[nH]c1)C(F)F**

conformer  shape                                                                     ΔE (eV)
1          H12-O1-C2-C3 44°; O1-C2-C3-C4 -59°; C2-C3-C4-C5 -78°; O1-C2-C9-F10 -72°   0.000
2          H12-O1-C2-C3 -179°; O1-C2-C3-C4 67°; C2-C3-C4-C5 103°; O1-C2-C9-F10 176°  0.007
3          H12-O1-C2-C3 -174°; O1-C2-C3-C4 -179°; C2-C3-C4-C5 71°; O1-C2-C9-F10 54°  0.021
4          H12-O1-C2-C3 50°; O1-C2-C3-C4 -56°; C2-C3-C4-C5 85°; O1-C2-C9-F10 -176°   0.027
5          H12-O1-C2-C3 -43°; O1-C2-C3-C4 45°; C2-C3-C4-C5 95°; O1-C2-C9-F10 -68°    0.045

**O[C@@H](Cc1ccc2c(c1)CCCS2)C(F)(F)F**

conformer  shape                                                                      ΔE (eV)
1          H18-O1-C2-C3 173°; O1-C2-C3-C4 -70°; C2-C3-C4-C5 -99°; O1-C2-C14-F15 -65°  0.000
2          H18-O1-C2-C3 52°; O1-C2-C3-C4 -60°; C2-C3-C4-C5 -82°; O1-C2-C14-F15 177°   0.002
3          H18-O1-C2-C3 171°; O1-C2-C3-C4 -69°; C2-C3-C4-C5 86°; O1-C2-C14-F15 175°   0.004
4          H18-O1-C2-C3 -54°; O1-C2-C3-C4 55°; C2-C3-C4-C5 96°; O1-C2-C14-F15 -55°    0.013
5          H18-O1-C2-C3 -179°; O1-C2-C3-C4 -172°; C2-C3-C4-C5 77°; O1-C2-C14-F15 50°  0.039